Conformers (calculated, gas phase, atoms numbered as in the SMILES, hydrogens last, ±0.1 kcal/mol)

NC(=O)c1cscc1[N+](=O)[O-]:

| conformer | shape | energy above the lowest (kcal/mol) |
| --- | --- | --- |
| 1 | H12-N1-C2-O3 -3°; N1-C2-C4-C5 -175°; C7-C8-N9-O10 157°; hydrogen bond N1-H···O10 1.83 Å | 0.00 |
| 2 | H12-N1-C2-O3 12°; N1-C2-C4-C5 -62°; C7-C8-N9-O10 156° | 2.39 |

15
NC(=O)c1cscc1[N+](=O)[O-] conformer 1, 0.00 kcal/mol
N 2.1471 -0.8108 -0.3758
C 0.9513 -1.1582 -0.8797
O 0.8193 -2.0134 -1.7390
C -0.2858 -0.4524 -0.3721
C -1.4698 -0.9471 -0.8537
S -2.8369 -0.0891 -0.3204
C -1.8879 1.0000 0.5631
C -0.5593 0.6905 0.4589
N 0.3691 1.5320 1.2005
O 1.4755 1.0872 1.4937
O -0.0236 2.6378 1.5296
H 2.9425 -1.3219 -0.7119
H 2.2194 -0.1800 0.4027
H -1.5499 -1.7858 -1.5240
H -2.3111 1.8112 1.1281

15
NC(=O)c1cscc1[N+](=O)[O-] conformer 2, 2.39 kcal/mol
N 1.9036 -1.1276 -1.1516
C 0.7303 -0.4538 -1.3066
O 0.3573 0.0224 -2.3547
C -0.1397 -0.4362 -0.0859
C -0.6602 -1.5619 0.4868
S -1.7855 -1.2005 1.7266
C -1.5843 0.4749 1.5179
C -0.6824 0.7256 0.5277
N -0.2513 2.0751 0.2203
O 0.8357 2.1980 -0.3235
O -0.9877 2.9914 0.5553
H 2.5569 -1.0651 -1.9133
H 2.2732 -1.2589 -0.2285
H -0.4698 -2.5834 0.2035
H -2.0959 1.2000 2.1259

NCc1ccsc1:

| conformer | shape | energy above the lowest (kcal/mol) |
| --- | --- | --- |
| 1 | H8-N1-C2-C3 63°; N1-C2-C3-C4 51° | 0.00 |
| 2 | H8-N1-C2-C3 -61°; N1-C2-C3-C4 69° | 0.15 |

14
NCc1ccsc1 conformer 1, 0.00 kcal/mol
N -0.8612 -1.2249 -1.5143
C -0.3651 0.1402 -1.3378
C 0.0798 0.3500 0.0773
C 0.9695 -0.5268 0.7668
C 1.2338 -0.1128 2.0391
S 0.4073 1.3385 2.4181
C -0.3062 1.4000 0.8631
H -1.6783 -1.3708 -0.9359
H -1.1447 -1.3745 -2.4734
H -1.0929 0.9164 -1.5971
H 0.4887 0.2648 -2.0060
H 1.3742 -1.4243 0.3259
H 1.8668 -0.5818 2.7729
H -0.9717 2.2059 0.6012

14
NCc1ccsc1 conformer 2, 0.15 kcal/mol
N -0.9044 -1.9731 -0.6896
C 0.3191 -1.4374 -0.0900
C 0.3665 0.0598 0.0384
C -0.4562 0.8122 0.9304
C -0.2559 2.1581 0.8303
S 0.9326 2.5324 -0.3424
C 1.1682 0.8769 -0.7099
H -1.7042 -1.7178 -0.1245
H -1.0521 -1.5408 -1.5930
H 1.1636 -1.7729 -0.6911
H 0.4316 -1.8946 0.8936
H -1.1604 0.3681 1.6190
H -0.7357 2.9455 1.3861
H 1.8874 0.5834 -1.4572

NCc1cscc1Br:

| conformer | shape | energy above the lowest (kcal/mol) |
| --- | --- | --- |
| 1 | H9-N1-C2-C3 -55°; N1-C2-C3-C4 107° | 0.00 |
| 2 | H9-N1-C2-C3 -60°; N1-C2-C3-C4 0° | 0.73 |
| 3 | H9-N1-C2-C3 178°; N1-C2-C3-C4 102° | 1.17 |

14
NCc1cscc1Br conformer 1, 0.00 kcal/mol
N 2.0542 -0.5681 0.7577
C 1.2203 0.6109 0.5372
C -0.1988 0.3266 0.1326
C -1.2918 0.4864 0.9383
S -2.7536 0.0248 0.1762
C -1.9383 -0.4013 -1.2652
C -0.5992 -0.1872 -1.1374
Br 0.6230 -0.5217 -2.5275
H 1.6159 -1.1758 1.4378
H 2.1305 -1.0998 -0.1001
H 1.2114 1.2016 1.4525
H 1.7006 1.2191 -0.2292
H -1.3035 0.8599 1.9491
H -2.4706 -0.7753 -2.1220

14
NCc1cscc1Br conformer 2, 0.73 kcal/mol
N 2.3352 -0.1778 0.4627
C 1.2091 -0.6301 -0.3345
C -0.1250 0.0015 -0.0344
C -0.3647 0.9527 0.9163
S -2.0078 1.4328 0.9732
C -2.4302 0.3617 -0.2899
C -1.3343 -0.3239 -0.7191
Br -1.3993 -1.5969 -2.1006
H 2.4811 0.8159 0.3463
H 2.1678 -0.3435 1.4459
H 1.4447 -0.4669 -1.3873
H 1.1174 -1.7112 -0.2183
H 0.3474 1.3986 1.5901
H -3.4412 0.2870 -0.6504

14
NCc1cscc1Br conformer 3, 1.17 kcal/mol
N -1.4669 0.6101 -1.4542
C -0.2652 -0.2222 -1.3483
C 0.1367 -0.3845 0.0838
C -0.0986 -1.4931 0.8468
S 0.4742 -1.3277 2.4497
C 1.0517 0.2527 2.1483
C 0.8022 0.6118 0.8580
Br 1.3025 2.2821 0.1509
H -1.7096 0.7326 -2.4292
H -1.2695 1.5349 -1.0914
H 0.5897 0.1769 -1.9055
H -0.4964 -1.2033 -1.7607
H -0.5926 -2.3992 0.5383
H 1.5417 0.8289 2.9135

NCc1cscc1F:

| conformer | shape | energy above the lowest (kcal/mol) |
| --- | --- | --- |
| 1 | H9-N1-C2-C3 62°; N1-C2-C3-C4 113° | 0.00 |
| 2 | H9-N1-C2-C3 -172°; N1-C2-C3-C4 16° | 0.25 |

14
NCc1cscc1F conformer 1, 0.00 kcal/mol
N -0.1488 -2.2534 -0.1240
C -0.4920 -1.1549 0.7764
C -0.2526 0.2208 0.2230
C -1.2041 1.1496 -0.0912
S -0.5375 2.5889 -0.7393
C 1.0603 1.9871 -0.6119
C 1.0361 0.7341 -0.0881
F 2.1392 0.0046 0.1344
H 0.8411 -2.2301 -0.3317
H -0.6314 -2.1377 -1.0057
H -1.5421 -1.2463 1.0502
H 0.0869 -1.2850 1.6906
H -2.2705 1.0568 0.0296
H 1.9154 2.5655 -0.9124

14
NCc1cscc1F conformer 2, 0.25 kcal/mol
N -2.0143 0.0472 1.0152
C -0.7628 -0.6892 0.8665
C 0.1905 0.0628 -0.0118
C 0.0975 1.3803 -0.3595
S 1.3865 1.8831 -1.3685
C 2.0998 0.3271 -1.3583
C 1.3472 -0.5138 -0.6011
F 1.6509 -1.8054 -0.4075
H -2.5966 -0.3988 1.7100
H -2.5306 0.0296 0.1452
H -0.3203 -0.8016 1.8578
H -0.8842 -1.6999 0.4638
H -0.6686 2.0724 -0.0569
H 3.0050 0.1063 -1.8948